# Enthalpies of homolysis (calculated, isolated molecules, 298.15 K, ±2 kJ/mol)

## CP(C)CS(C)(=O)=O

bond,radicals formed,enthalpy of homolysis (kJ/mol)
C-S,[CH2]P(C)C + C[S](=O)=O,285.1
C-S,CP(C)C[S](=O)=O + [CH3] (methyl radical),291.8
C-P,[CH3] (methyl radical) + C[P]CS(C)(=O)=O,311.8
C-P,C[P]C + [CH2]S(C)(=O)=O,323.4
C-H,CP(C)[CH]S(C)(=O)=O + [H] (hydrogen atom),397.1
C-H,[CH2]P(C)CS(C)(=O)=O + [H] (hydrogen atom),412.8
C-H,[CH2]S(=O)(=O)CP(C)C + [H] (hydrogen atom),439.2

## Nc1cccc2ccc(S)cc12

bond,radicals formed,enthalpy of homolysis (kJ/mol)
S-H,Nc1cccc2ccc([S])cc12 + [H] (hydrogen atom),327.9
N-H,[NH]c1cccc2ccc(S)cc12 + [H] (hydrogen atom),360.3
C-S,Nc1cccc2cc[c]cc12 + [SH] (sulfanyl radical),368.0
C-N,[NH2] (amino radical) + Sc1ccc2ccc[c]c2c1,435.0
C-H,Nc1cccc2ccc(S)[c]c12 + [H] (hydrogen atom),467.1
C-H,Nc1c[c]cc2ccc(S)cc12 + [H] (hydrogen atom),471.5
C-H,Nc1cccc2[c]cc(S)cc12 + [H] (hydrogen atom),472.5
C-H,Nc1cccc2c[c]c(S)cc12 + [H] (hydrogen atom),472.6
C-H,Nc1[c]ccc2ccc(S)cc12 + [H] (hydrogen atom),474.3
C-H,Nc1cc[c]c2ccc(S)cc12 + [H] (hydrogen atom),477.0